## Vibrations of C#C[C@@H]1CC[C@@H](C(C)=O)S[C@@H]1N(C)[C@]12CCS[C@@H]1O[C@H]2C(C)=O, C17H23NO3S2 (calculated, isolated molecules, harmonic)

Harmonic vibrations (cm^-1): 31, 38, 56, 58, 76, 86, 99, 104, 109, 122, 128, 147, 151, 155, 177, 188, 204, 231, 240, 268, 288, 296, 309, 333, 344, 354, 367, 395, 413, 442, 472, 491, 508, 528, 533, 590, 613, 620, 635, 638, 650, 650, 660, 713, 721, 729, 780, 808, 818, 843, 868, 889, 898, 912, 923, 938, 959, 988, 994, 1001, 1002, 1007, 1025, 1042, 1047, 1053, 1096, 1105, 1129, 1140, 1148, 1165, 1181, 1187, 1193, 1202, 1217, 1224, 1237, 1250, 1255, 1268, 1313, 1315, 1322, 1324, 1345, 1353, 1359, 1380, 1392, 1394, 1396, 1399, 1422, 1464, 1472, 1474, 1476, 1476, 1483, 1485, 1500, 1501, 1509, 1519, 1760, 1780, 2165, 2963, 3036, 3040, 3044, 3049, 3051, 3060, 3070, 3079, 3090, 3090, 3097, 3098, 3109, 3112, 3130, 3134, 3137, 3154, 3154, 3164, 3165, 3460
Zero-point energy: 987.0 kJ/mol
Entropy at 298.15 K (vibrations below 60 cm^-1 counted as 60): 679.7 J/(mol K)
Rotational constants (GHz): 0.323, 0.201, 0.176